Calculated positions (Å), molecules relaxed and distorted. Atoms in the order of the SMILES, hydrogens last

# CC(=O)NCC(=O)/C=C(/O)c1ccc(Cl)cc1

8.820 eV higher:
atom x y z
C1 3.330 1.301 -3.998
C2 2.730 2.138 -2.726
O3 2.816 3.165 -2.653
N4 1.752 1.299 -1.985
C5 1.207 1.901 -0.747
C6 0.355 0.912 -0.043
O7 0.282 -0.257 -0.645
C8 -0.346 1.369 0.902
C9 -1.277 0.677 1.758
O10 -1.888 1.322 2.762
C11 -1.487 -0.754 1.815
C12 -0.513 -1.751 1.802
C13 -0.910 -2.993 1.752
C14 -2.167 -3.482 1.668
Cl15 -2.527 -5.054 1.726
C16 -3.212 -2.405 1.667
C17 -2.740 -1.344 1.663
H18 2.917 1.762 -4.916
H19 2.813 0.211 -3.917
H20 4.317 1.346 -4.038
H21 1.765 0.396 -2.142
H22 1.955 2.264 -0.149
H23 0.482 2.787 -1.145
H24 -0.233 2.412 1.166
H25 -2.457 0.826 3.224
H26 0.615 -1.458 1.926
H27 -0.039 -3.776 1.756
H28 -4.189 -2.718 1.761
H29 -3.612 -0.292 1.594

Relaxed:
atom x y z
C1 3.250 1.290 -3.983
C2 2.644 2.043 -2.826
O3 2.846 3.233 -2.645
N4 1.860 1.317 -1.995
C5 1.214 1.920 -0.868
C6 0.386 0.881 -0.140
O7 0.342 -0.268 -0.549
C8 -0.323 1.397 1.029
C9 -1.189 0.708 1.800
O10 -1.870 1.412 2.739
C11 -1.510 -0.731 1.742
C12 -0.510 -1.700 1.805
C13 -0.836 -3.047 1.815
C14 -2.173 -3.423 1.751
Cl15 -2.583 -5.102 1.757
C16 -3.185 -2.476 1.685
C17 -2.847 -1.129 1.689
H18 2.924 1.757 -4.909
H19 2.976 0.237 -3.994
H20 4.332 1.381 -3.927
H21 1.673 0.339 -2.147
H22 1.942 2.349 -0.173
H23 0.567 2.746 -1.175
H24 -0.199 2.448 1.255
H25 -2.345 0.794 3.303
H26 0.526 -1.397 1.844
H27 -0.068 -3.803 1.869
H28 -4.217 -2.790 1.626
H29 -3.629 -0.384 1.624

# O=N[C@@H](CF)CCCl

Relaxed:
atom x y z
O1 -1.603 1.774 -1.696
N2 -0.470 1.372 -1.641
C3 -0.087 0.759 -0.323
C4 -1.228 0.602 0.649
F5 -2.007 -0.490 0.289
C6 0.635 -0.538 -0.664
C7 1.139 -1.291 0.548
Cl8 2.268 -0.298 1.519
H9 0.636 1.468 0.093
H10 -0.845 0.424 1.653
H11 -1.866 1.481 0.647
H12 1.463 -0.309 -1.333
H13 -0.052 -1.198 -1.198
H14 0.330 -1.582 1.211
H15 1.689 -2.177 0.249

0.180 eV higher:
atom x y z
O1 -1.636 1.792 -1.683
N2 -0.471 1.345 -1.650
C3 -0.081 0.758 -0.339
C4 -1.217 0.569 0.647
F5 -2.002 -0.501 0.300
C6 0.619 -0.535 -0.648
C7 1.157 -1.299 0.530
Cl8 2.304 -0.281 1.538
H9 0.623 1.470 0.083
H10 -0.837 0.397 1.602
H11 -1.859 1.463 0.662
H12 1.472 -0.302 -1.333
H13 -0.052 -1.210 -1.174
H14 0.376 -1.563 1.210
H15 1.709 -2.195 0.250

# CC(=O)CCOCN

2.967 eV higher:
atom x y z
C1 -1.416 -2.536 0.303
C2 -0.333 -1.407 0.811
O3 -0.781 -0.517 1.546
C4 0.766 -1.139 -0.144
C5 1.222 0.347 -0.306
O6 0.338 1.012 -0.963
C7 0.248 2.289 -0.744
N8 -0.651 2.664 0.257
H9 -2.007 -2.784 1.029
H10 -0.719 -3.416 0.150
H11 -1.812 -2.368 -0.724
H12 0.800 -1.599 -1.122
H13 1.577 -1.807 0.292
H14 2.267 0.216 -0.706
H15 1.207 0.737 0.883
H16 1.171 2.640 -0.565
H17 -0.251 2.684 -1.637
H18 -0.367 2.217 1.109
H19 -1.554 2.321 0.160

Relaxed:
atom x y z
C1 -1.308 -2.496 0.296
C2 -0.439 -1.329 0.677
O3 -0.747 -0.559 1.560
C4 0.855 -1.166 -0.099
C5 1.273 0.280 -0.189
O6 0.362 0.934 -1.052
C7 0.207 2.320 -0.763
N8 -0.654 2.627 0.339
H9 -2.087 -2.646 1.036
H10 -0.709 -3.399 0.182
H11 -1.759 -2.284 -0.675
H12 0.748 -1.590 -1.099
H13 1.618 -1.753 0.420
H14 2.290 0.369 -0.583
H15 1.248 0.719 0.811
H16 1.189 2.761 -0.576
H17 -0.208 2.753 -1.669
H18 -0.310 2.228 1.201
H19 -1.571 2.233 0.182